**Geometry (calculated, gas phase, Å, at the energy minimum)**

42
C14H19N4O4P
H 3.3921 0.5811 -0.7292
C 2.5519 -1.2019 0.1888
O -0.9355 2.7432 -0.4401
N 0.1283 -1.4944 0.5157
C -5.4091 3.2654 -1.4316
H 1.9709 -1.7126 -3.5648
H -6.0767 3.2131 -2.2796
O 2.8615 -2.2939 3.8187
C -3.6874 3.3933 0.7577
C -0.5098 0.4733 0.0809
H 1.7998 -0.8106 2.8275
P 2.9208 -2.1513 -1.4031
N 1.1610 -0.7063 0.2419
C -5.5264 4.3014 -0.5124
H -6.2858 5.0582 -0.6449
H 4.5032 -0.3497 0.2829
H 3.5579 -0.6881 2.8453
O 0.6215 -3.7800 -1.1763
N -0.9474 -0.7538 0.4194
C 2.7286 -1.3836 2.7426
C -4.6664 4.3630 0.5798
H 2.0422 -0.2326 -2.6087
H 2.4719 -4.2860 -0.3550
H 2.3195 -4.3362 -2.0970
C -4.4317 2.2897 -1.2654
C 2.7888 -2.1047 1.4023
C 3.4804 0.0100 0.1923
H 2.0795 -2.8486 3.8443
C -1.3634 1.6642 -0.1492
N 0.8154 0.5295 -0.0398
C 2.0301 -3.7666 -1.2119
H -3.0105 3.4259 1.5986
H 0.7534 -1.4281 -2.3151
C -3.5874 2.3728 -0.1729
H 3.2567 0.6807 1.0196
H 0.3199 -3.2453 -0.4325
C 1.8029 -1.2943 -2.5735
H 3.7692 -2.5710 1.2898
H 2.0492 -2.9062 1.4096
H -4.3230 1.4720 -1.9626
O -2.6601 1.3425 0.0114
H -4.7563 5.1667 1.2962
SMILES: C[P@](CO)[C@](C)(CCO)n1nnc(C(=O)Oc2ccccc2)n1

27
C7H16NOPS
H 0.3998 -2.8421 -1.7001
H 1.8528 1.3576 0.2068
C 0.7851 1.2099 0.3962
H 0.3482 -0.6636 -2.5027
H -1.0018 -1.3465 1.8375
H 0.1778 2.8156 -0.9277
H -1.5574 2.2872 1.3555
O -0.4284 -2.0082 2.2431
C -2.0606 1.4705 -0.4177
H 0.0335 1.0550 -2.3311
H 1.2830 -0.8331 2.4302
H -3.1209 1.4424 -0.1772
C 0.6065 0.2223 -1.9255
H 0.6730 0.9823 1.4585
C 0.0416 2.5152 0.1129
H 0.8820 -3.8020 -0.3051
H 1.6671 0.4347 -2.0697
H -0.6530 -2.9233 -0.2686
C 0.3145 0.0080 -0.4369
H 0.4679 3.3075 0.7273
H 1.5117 -2.5535 2.2081
C 0.3779 -2.8861 -0.6130
N -1.3923 2.4651 0.3722
C 0.9054 -1.7049 1.8861
H -1.9532 1.7248 -1.4715
P 1.3198 -1.4803 0.0941
S -1.4801 -0.2543 -0.1819
SMILES: C[P@](CO)[C@]1(C)CCNCS1

27
C7H16NOPS
N 2.4189 -1.5116 -0.0484
H 2.7321 0.5084 -0.6654
H -3.5170 -1.2609 -0.6118
H 2.1640 -1.9537 1.9609
C 2.2748 -0.4308 -1.0002
H 0.0873 -0.7052 2.2780
C -2.4296 -1.1935 -0.6469
C -0.0625 0.1960 0.3360
C 0.4273 1.5587 0.8311
H 0.1168 2.3573 0.1605
P -1.9340 0.2084 0.4252
C 0.4206 -0.9343 1.2624
H -2.1120 -1.0666 -1.6787
S 0.5269 -0.1412 -1.3607
H 1.5133 1.5925 0.8972
H -0.0467 -1.8725 0.9598
C 1.9309 -1.1406 1.2747
H -1.0649 1.4948 -2.0883
H 2.7207 -0.7137 -1.9520
H -2.0692 2.5482 -0.1944
H 3.3922 -1.7811 0.0056
C -2.4027 1.6230 -0.6740
H -2.0220 -2.1235 -0.2545
H 0.0243 1.7618 1.8260
H 2.4273 -0.2379 1.6592
O -2.0236 1.5742 -2.0376
H -3.4934 1.6437 -0.6636
SMILES: C[P@](CO)[C@@]1(C)CCNCS1

21
C6H10F3OP
H -1.5491 -0.7798 -1.9253
C -0.3174 -0.4043 0.5351
F 2.9823 -1.5822 1.7631
H 0.5827 -2.3385 1.0174
F -1.4246 -1.1417 0.1202
H 2.4092 0.1526 0.9711
H -2.4200 1.2826 -0.6075
C -1.6118 1.9308 -0.2791
H 0.3617 0.3962 2.4854
H 0.7626 -0.3016 -2.2046
C 2.2096 -0.9125 0.8678
H -1.7752 2.2331 0.7540
H 0.1869 1.2484 -2.8064
C 0.7797 -1.2767 1.0680
O -1.2873 -0.1009 -2.5521
H -1.6020 2.8262 -0.8989
C -0.0765 -0.4695 2.0097
P 0.0224 1.1185 -0.4100
H -0.8063 -1.0117 2.5904
F 2.6209 -1.2991 -0.3721
C -0.0479 0.4300 -2.1263
SMILES: C[P@](CO)[C@]1(F)C[C@@H]1C(F)F

31
C8H18N3OP
C -1.0348 -2.1753 0.8016
N -1.6842 -2.4669 -0.4684
C 2.1332 1.8432 0.3126
H -2.4106 -1.4593 -2.1381
H -0.1898 -0.8528 -2.1139
H 0.3525 -1.3476 2.8677
C 0.5635 -0.6839 2.0291
C -1.9503 -1.2338 -1.1782
C 0.2398 -1.3311 0.6866
N -0.7832 -0.3853 -1.4344
H 1.0559 -1.9466 0.3043
H -0.8031 -3.1111 1.3116
H 0.8956 1.1049 -3.1478
H 1.7870 2.4232 -2.4038
C 0.0167 -0.1080 -0.2286
H 1.3206 2.5479 0.4870
H 2.9782 2.3885 -0.1083
C 1.0183 1.6710 -2.2214
C -0.3286 0.5704 2.0430
H -1.2169 0.4121 2.6566
H -0.8445 1.6491 -1.8619
H 2.4555 1.4138 1.2581
H -1.7637 -1.6438 1.4183
H 0.2041 1.4296 2.4530
H -2.6489 -0.6503 -0.5808
O -0.1776 2.3527 -1.8844
H -0.6624 1.7477 0.3480
P 1.6822 0.5393 -0.9017
H 1.6174 -0.4136 2.0810
N -0.7278 0.7851 0.6445
H -1.0941 -3.0691 -1.0313
SMILES: C[P@](CO)[C@]12NCC[C@H]1CNCN2

31
C8H18N3OP
C -1.7132 -0.9084 -1.4585
C -1.9147 -0.5548 1.1977
N -1.7003 0.5591 2.1297
H -1.2961 -1.4000 1.5084
N 0.0574 1.4793 0.6644
C -1.5525 -0.0831 -0.1936
C -0.3687 1.1116 2.0383
H -2.9550 -0.8704 1.2681
H -0.4843 1.7587 -1.6776
H -1.3416 -1.9237 -1.3289
H 1.8173 0.7773 -2.2410
H 2.1279 -0.4409 1.9379
H 2.7727 0.8354 -0.0578
O 2.6996 0.3953 -2.0900
C 2.6779 -0.0180 -0.7472
N -0.0130 0.8588 -1.6742
H -0.3287 2.0198 2.6361
H -2.3725 1.2856 1.9140
H 1.0164 1.8100 0.6892
H -1.4072 0.4161 -3.1972
C 1.7255 -1.3304 1.4515
H 0.9272 -1.7468 2.0615
H 3.5460 -0.6567 -0.5757
H -0.1451 -0.7941 -2.9867
C -0.8192 -0.1238 -2.4582
H 0.3061 0.3839 2.4865
C -0.0987 0.3883 -0.2712
H 2.5195 -2.0760 1.3964
H -2.7495 -0.9591 -1.7876
H -2.1249 0.8423 -0.3469
P 1.1917 -1.0348 -0.2874
SMILES: C[P@](CO)[C@@]12NCC[C@H]1CNCN2